Calculated geometry of Brc1nc(Cc2ccccc2)cs1, C10H8BrNS (isolated molecules, Å, at the energy minimum)

21
C10H8BrNS
C 0.14 1.80 -0.08
H 1.25 3.46 0.70
H 1.49 -0.98 -1.44
C -1.45 -1.15 0.13
H 3.57 0.23 -0.89
N -2.60 -1.91 -0.02
H -0.82 2.24 0.14
C -1.07 -0.21 -0.98
C 2.61 0.67 -0.66
C 0.19 0.55 -0.69
C -0.78 -1.35 1.30
Br -4.21 -3.83 1.21
H -0.96 -0.80 -1.89
H 0.13 -0.88 1.63
C 1.31 2.49 0.24
H 3.46 2.46 0.19
C -2.77 -2.66 1.02
C 1.44 -0.01 -0.97
S -1.59 -2.53 2.25
H -1.90 0.47 -1.14
C 2.55 1.92 -0.05

Rotational constants (GHz): 1.976, 0.193, 0.188